## Electron affinities of radicals (calculated, isolated molecules, 298.15 K, from a machine-learned potential, ±2 kJ/mol)

| radical | anion | electron affinity (kJ/mol) |
| --- | --- | --- |
| N#C[CH]N=CCO | N#C[CH-]N=CCO | 200 |
| N#CCN=CC[O] | N#CCN=CC[O-] | 268 |
| NCCNS(=O)(=O)c1cccc([O])c1 | NCCNS(=O)(=O)c1cccc([O-])c1 | 285 |
| COc1cccc(S(=O)(=O)[N]CCN)c1 | COc1cccc(S(=O)(=O)[N-]CCN)c1 | 317 |
| NCC[N]S(=O)(=O)c1cccc(O)c1 | NCC[N-]S(=O)(=O)c1cccc(O)c1 | 322 |